# Calculated geometry and vibrations of NCOc1cncnc1C(=O)N(C=O)/C(N)=N/O, C8H10N6O4 (gas phase, Å, at the energy minimum)

Vibrational wavenumbers, cm⁻¹: 24, 34, 50, 75, 90, 97, 130, 146, 179, 208, 225, 257, 268, 302, 331, 344, 351, 380, 394, 409, 440, 454, 503, 517, 541, 591, 609, 624, 669, 696, 735, 753, 781, 812, 829, 852, 916, 941, 953, 974, 978, 980, 1047, 1124, 1154, 1158, 1180, 1212, 1245, 1260, 1277, 1310, 1340, 1367, 1390, 1413, 1415, 1453, 1472, 1487, 1520, 1598, 1615, 1634, 1682, 1738, 1764, 1788, 3083, 3110, 3160, 3181, 3206, 3539, 3542, 3632, 3648, 3853
Zero-point energy: 545 kJ/mol
Entropy at 298.15 K (vibrations below 60 cm^-1 counted as 60): 548.9 J/(mol K)
Rotational constants (GHz): 0.550, 0.367, 0.322

28
C8H10N6O4
C 0.86 0.24 -1.86
H -3.23 -2.13 0.17
C 0.62 -2.18 1.03
C -1.95 -0.89 1.13
H -0.69 2.99 1.21
H -1.39 3.03 -0.33
N -2.68 -2.11 1.01
H -2.09 -2.93 1.05
O 1.09 -0.00 -3.02
C 1.17 -0.76 -0.78
O -0.96 3.24 -2.32
N -0.87 2.50 0.35
N 1.35 1.71 0.48
H -1.41 -0.87 2.08
O 1.20 2.14 1.81
H 2.07 2.01 2.17
C 2.67 -2.21 0.08
N 0.23 1.46 -1.49
H -0.32 1.69 -3.46
N 1.85 -2.68 1.01
O -1.01 -0.62 0.07
C 0.21 -1.19 0.13
H 3.67 -2.63 0.06
H -2.62 -0.05 1.09
C -0.39 2.19 -2.50
N 2.39 -1.28 -0.83
C 0.26 1.93 -0.16
H -0.05 -2.57 1.79